## Computed reaction enthalpies from bond strengths (isolated molecules, 298.15 K, bond dissociation enthalpies in kcal/mol, ±0.5 kcal/mol)

CC(=N)OCC#N + O -> CO + N#CCOC=N
Broken: C-C in CC(=N)OCC#N 97.3, O-H in O 118.6
Formed: C-O in CO 91.8, C-H in N#CCOC=N 102.8
ΔH = 215.9 - 194.6 = 21.3 kcal/mol